Heats of reaction (computed, isolated molecules, 298.15 K, ±2 to 5 kJ/mol)

| reaction | type | heat of reaction (kJ/mol) | ΔG (kJ/mol) |
| --- | --- | --- | --- |
| ONc1cocn1 + O[N+](=O)[O-] ⇌ O=[N+]([O-])c1ocnc1NO + O | nitration of the aromatic ring with nitric acid | -102.9 | -96.9 |
| ONc1cocn1 + ClCl ⇌ ONc1coc(Cl)n1 + Cl | chlorination of the aromatic ring | -107.8 | -105.8 |
| ONc1cocn1 + O[N+](=O)[O-] ⇌ O=[N+]([O-])c1nc(NO)co1 + O | nitration of the aromatic ring with nitric acid | -81.2 | -76.4 |
| ONc1cocn1 + ClCl ⇌ ONc1ncoc1Cl + Cl | chlorination of the aromatic ring | -99.4 | -99.0 |
| ONc1csnn1 + O[N+](=O)[O-] ⇌ O=[N+]([O-])c1snnc1NO + O | nitration of the aromatic ring with nitric acid | -87.1 | -81.1 |
| ONc1csnn1 + ClCl ⇌ ONc1nnsc1Cl + Cl | chlorination of the aromatic ring | -91.7 | -90.4 |
| ONc1n[nH]nc1Br + Cl ⇌ ONc1n[nH]nc1Cl + Br | exchange of bromine for chlorine | 4.8 | 4.7 |
| ONc1ncc(Br)[nH]1 + Cl ⇌ ONc1ncc(Cl)[nH]1 + Br | exchange of bromine for chlorine | 5.7 | 5.7 |
| ONc1ncc(Br)[nH]1 + O[N+](=O)[O-] ⇌ O=[N+]([O-])c1nc(NO)[nH]c1Br + O | nitration of the aromatic ring with nitric acid | -107.6 | -101.2 |
| ONc1ncc(Br)[nH]1 + ClCl ⇌ ONc1nc(Cl)c(Br)[nH]1 + Cl | chlorination of the aromatic ring | -113.5 | -111.4 |
| ONc1ncc2[nH]nnc2n1 + O[N+](=O)[O-] ⇌ O=[N+]([O-])c1nc(NO)nc2nn[nH]c12 + O | nitration of the aromatic ring with nitric acid | -113.4 | -107.8 |
| ONc1ncc2[nH]nnc2n1 + ClCl ⇌ ONc1nc(Cl)c2[nH]nnc2n1 + Cl | chlorination of the aromatic ring | -128.6 | -126.7 |
| ONc1ncccc1OCCNc1cccc2ccccc12 + C ⇌ CCNc1cccc2ccccc12 + COc1cccnc1NO | exchange of groups with methane | 26.2 | 10.2 |
| ONc1ncccc1OCCNc1cccc2ccccc12 + O[N+](=O)[O-] ⇌ O=[N+]([O-])c1cccc2cccc(NCCOc3cccnc3NO)c12 + O | nitration of the aromatic ring with nitric acid | -98.9 | -90.1 |
| ONc1ncccc1OCCNc1cccc2ccccc12 + O[N+](=O)[O-] ⇌ O=[N+]([O-])c1ccc(NCCOc2cccnc2NO)c2ccccc12 + O | nitration of the aromatic ring with nitric acid | -119.1 | -112.3 |
| ONc1ncccc1OCCNc1cccc2ccccc12 + ClCl ⇌ ONc1ncccc1OC(Cl)CNc1cccc2ccccc12 + Cl | chlorination of a saturated carbon | -135.2 | -131.1 |
| ONc1ncccc1OCCNc1cccc2ccccc12 + ClCl ⇌ ONc1ncccc1OCCNc1c(Cl)ccc2ccccc12 + Cl | chlorination of the aromatic ring | -116.4 | -113.6 |
| ONc1ncccc1OCCNc1cccc2ccccc12 + ClCl ⇌ ONc1ncccc1OCC(Cl)Nc1cccc2ccccc12 + Cl | chlorination of a saturated carbon | -127.3 | -125.2 |
| ONc1ncccc1OCCNc1cccc2ccccc12 + C ⇌ CCOc1cccnc1NO + CNc1cccc2ccccc12 | exchange of groups with methane | 19.7 | 3.6 |
| ONc1ncccc1OCCNc1cccc2ccccc12 + ClCl ⇌ ONc1ncccc1OCCNc1cc(Cl)cc2ccccc12 + Cl | chlorination of the aromatic ring | -118.8 | -115.2 |
| ONc1ncon1 + ClCl ⇌ ONc1noc(Cl)n1 + Cl | chlorination of the aromatic ring | -106.1 | -103.9 |
| ONc1ncon1 + O[N+](=O)[O-] ⇌ O=[N+]([O-])c1nc(NO)no1 + O | nitration of the aromatic ring with nitric acid | -64.2 | -59.5 |
| ONc1nncnc1O + ClCl ⇌ ONc1nnc(Cl)nc1O + Cl | chlorination of the aromatic ring | -115.0 | -113.1 |
| ONc1nncnc1O + O[N+](=O)[O-] ⇌ O=[N+]([O-])c1nnc(NO)c(O)n1 + O | nitration of the aromatic ring with nitric acid | -91.7 | -86.7 |
| ONc1nncs1 + O[N+](=O)[O-] ⇌ O=[N+]([O-])c1nnc(NO)s1 + O | nitration of the aromatic ring with nitric acid | -88.5 | -83.3 |
| ONc1nncs1 + ClCl ⇌ ONc1nnc(Cl)s1 + Cl | chlorination of the aromatic ring | -106.5 | -104.7 |